Reaction thermochemistry (computed, gas phase, 298.15 K, machine-learned potential, ±3 kJ/mol):

reaction	type	ΔH (kJ/mol)	Gibbs energy of reaction (kJ/mol)
CC(=O)OCC(=O)C=[N+]=[N-] + methane (C) ⇌ CC(=O)C=[N+]=[N-] + methyl acetate (COC(C)=O)	exchange of groups with methane	6.1	-6.5
CC(=O)OCC(=O)C=[N+]=[N-] + hydrogen ([H][H]) ⇌ CC(=O)OCC(O)C=[N+]=[N-]	hydrogenation of the C=O bond	-38.6	-5.2
CC(=O)OCC(=O)C=[N+]=[N-] + water (O) ⇌ acetic acid (CC(=O)O) + [N-]=[N+]=CC(=O)CO	hydrolysis of the C(=O)-O bond	0.3	-6.1
CC(=O)OCC(=O)C=[N+]=[N-] + methanol (CO) ⇌ COC(O)(C=[N+]=[N-])COC(C)=O	addition of methanol to the carbonyl group	-21.7	32.4
CC(=O)OCC(=O)C=[N+]=[N-] + chlorine (ClCl) ⇌ [N-]=[N+]=CC(=O)COC(=O)CCl + hydrogen chloride (Cl)	chlorination of a saturated carbon	-90.5	-87.5
CC(=O)OCC(=O)C=[N+]=[N-] + water (O) ⇌ CC(=O)OCC(=O)CO + nitrogen (N#N)	exchange of diazo nitrogen for water	-216.5	-214.5
CC(=O)OCC(=O)C=[N+]=[N-] + methylamine (CN) ⇌ CN=C(C=[N+]=[N-])COC(C)=O + water (O)	imine formation with methylamine	-2.4	1.8
CC(=O)OCC(=O)C=[N+]=[N-] + hydroxylamine (NO) ⇌ CC(=O)OCC(C=[N+]=[N-])=NO + water (O)	oxime formation	-25.4	-19.9
CC(C)(C)CC(=O)C=[N+]=[N-] + water (O) ⇌ CC(C)(C)CC(=O)CO + nitrogen (N#N)	exchange of diazo nitrogen for water	-211.4	-207.5
CC(C)(C)CC(=O)C=[N+]=[N-] + methanol (CO) ⇌ COC(O)(C=[N+]=[N-])CC(C)(C)C	addition of methanol to the carbonyl group	16.1	73.5
CC(C)(C)CC(=O)C=[N+]=[N-] + methylamine (CN) ⇌ CN=C(C=[N+]=[N-])CC(C)(C)C + water (O)	imine formation with methylamine	12.0	19.3
CC(C)(C)CC(=O)C=[N+]=[N-] + hydroxylamine (NO) ⇌ CC(C)(C)CC(C=[N+]=[N-])=NO + water (O)	oxime formation	-23.4	-16.1
CC(C)(C)CC(=O)C=[N+]=[N-] + hydrogen ([H][H]) ⇌ CC(C)(C)CC(O)C=[N+]=[N-]	hydrogenation of the C=O bond	-16.9	19.9
CC(C)(C)CC(=O)C=[N+]=[N-] + methane (C) ⇌ diazomethane (C=[N+]=[N-]) + CC(=O)CC(C)(C)C	exchange of groups with methane	47.1	38.6
CC(C)(C)CC(=O)C=[N+]=[N-] + hydrogen cyanide (C#N) ⇌ CC(C)(C)CC(O)(C#N)C=[N+]=[N-]	addition of hydrogen cyanide to the carbonyl group	13.4	61.6
CC(C)(C)CC(=O)C=[N+]=[N-] + chlorine (ClCl) ⇌ CC(C)(CCl)CC(=O)C=[N+]=[N-] + hydrogen chloride (Cl)	chlorination of a saturated carbon	-112.7	-108.5
CC(C)CC(=O)C=[N+]=[N-] + hydrogen cyanide (C#N) ⇌ CC(C)CC(O)(C#N)C=[N+]=[N-]	addition of hydrogen cyanide to the carbonyl group	4.6	52.3
CC(C)CC(=O)C=[N+]=[N-] + methanol (CO) ⇌ COC(O)(C=[N+]=[N-])CC(C)C	addition of methanol to the carbonyl group	5.3	59.8
CC(C)CC(=O)C=[N+]=[N-] + water (O) ⇌ CC(C)CC(O)(O)C=[N+]=[N-]	hydration of the carbonyl group	23.8	73.1
CC(C)CC(=O)C=[N+]=[N-] + methane (C) ⇌ CC(=O)C=[N+]=[N-] + isobutane (CC(C)C)	exchange of groups with methane	13.2	7.0
CC(C)CC(=O)C=[N+]=[N-] + chlorine (ClCl) ⇌ CC(CCl)CC(=O)C=[N+]=[N-] + hydrogen chloride (Cl)	chlorination of a saturated carbon	-115.0	-111.6
CC(C)CC(=O)C=[N+]=[N-] + water (O) ⇌ CC(C)CC(=O)CO + nitrogen (N#N)	exchange of diazo nitrogen for water	-213.5	-209.5
CC(C)CC(=O)C=[N+]=[N-] + methylamine (CN) ⇌ CN=C(C=[N+]=[N-])CC(C)C + water (O)	imine formation with methylamine	4.7	11.9
CC(C)CC(=O)C=[N+]=[N-] + hydrogen ([H][H]) ⇌ CC(C)CC(O)C=[N+]=[N-]	hydrogenation of the C=O bond	-23.7	12.5
CCC(=O)C=[N+]=[N-] + water (O) ⇌ CCC(=O)CO + nitrogen (N#N)	exchange of diazo nitrogen for water	-211.6	-208.6
CCC(=O)C=[N+]=[N-] + methane (C) ⇌ CC=[N+]=[N-] + propanal (CCC=O)	exchange of groups with methane	75.1	63.7
CCC(=O)C=[N+]=[N-] + hydrogen cyanide (C#N) ⇌ CCC(O)(C#N)C=[N+]=[N-]	addition of hydrogen cyanide to the carbonyl group	-0.9	46.2
CCC(=O)C=[N+]=[N-] + methylamine (CN) ⇌ CCC(C=[N+]=[N-])=NC + water (O)	imine formation with methylamine	8.6	15.9
CCC(=O)C=[N+]=[N-] + chlorine (ClCl) ⇌ CC(Cl)C(=O)C=[N+]=[N-] + hydrogen chloride (Cl)	chlorination of a saturated carbon	-120.4	-116.4
CCC(=O)C=[N+]=[N-] + methane (C) ⇌ propane (CCC) + [N-]=[N+]=CC=O	exchange of groups with methane	43.9	39.2
CCC(=O)C=[N+]=[N-] + hydrogen ([H][H]) ⇌ CCC(O)C=[N+]=[N-]	hydrogenation of the C=O bond	-23.1	13.3
CCC(=O)C=[N+]=[N-] + water (O) ⇌ CCC(O)(O)C=[N+]=[N-]	hydration of the carbonyl group	17.3	66.1
CCCC(=O)C=[N+]=[N-] + methanol (CO) ⇌ CCCC(O)(C=[N+]=[N-])OC	addition of methanol to the carbonyl group	-1.6	53.7
CCCC(=O)C=[N+]=[N-] + methane (C) ⇌ CC=[N+]=[N-] + CCCC=O	exchange of groups with methane	73.0	60.3
CCCC(=O)C=[N+]=[N-] + hydrogen ([H][H]) ⇌ CCCC(O)C=[N+]=[N-]	hydrogenation of the C=O bond	-25.3	9.9
CCCC(=O)C=[N+]=[N-] + hydroxylamine (NO) ⇌ CCCC(C=[N+]=[N-])=NO + water (O)	oxime formation	-26.8	-20.5
CCCC(=O)C=[N+]=[N-] + water (O) ⇌ CCCC(O)(O)C=[N+]=[N-]	hydration of the carbonyl group	15.0	62.6
CCCC(=O)C=[N+]=[N-] + water (O) ⇌ CCCC(=O)CO + nitrogen (N#N)	exchange of diazo nitrogen for water	-214.5	-210.9
CCCC(=O)C=[N+]=[N-] + methylamine (CN) ⇌ CCCC(C=[N+]=[N-])=NC + water (O)	imine formation with methylamine	10.3	16.3
CCCC(=O)C=[N+]=[N-] + chlorine (ClCl) ⇌ CCC(Cl)C(=O)C=[N+]=[N-] + hydrogen chloride (Cl)	chlorination of a saturated carbon	-120.4	-117.4
CN(C)CC(=O)C=[N+]=[N-] + water (O) ⇌ CN(C)CC(=O)CO + nitrogen (N#N)	exchange of diazo nitrogen for water	-205.7	-202.8
CN(C)CC(=O)C=[N+]=[N-] + methane (C) ⇌ CC=[N+]=[N-] + CN(C)CC=O	exchange of groups with methane	82.6	68.4
CN(C)CC(=O)C=[N+]=[N-] + methane (C) ⇌ CCN(C)C + [N-]=[N+]=CC=O	exchange of groups with methane	45.3	36.8
CN(C)CC(=O)C=[N+]=[N-] + chlorine (ClCl) ⇌ CN(C)C(Cl)C(=O)C=[N+]=[N-] + hydrogen chloride (Cl)	chlorination of a saturated carbon	-129.1	-126.9
CN(C)CC(=O)C=[N+]=[N-] + hydrogen ([H][H]) ⇌ CN(C)CC(O)C=[N+]=[N-]	hydrogenation of the C=O bond	-27.7	8.7
CN(C)CC(=O)C=[N+]=[N-] + hydroxylamine (NO) ⇌ CN(C)CC(C=[N+]=[N-])=NO + water (O)	oxime formation	-35.3	-28.6
CN(C)CC(=O)C=[N+]=[N-] + methylamine (CN) ⇌ CN=C(C=[N+]=[N-])CN(C)C + water (O)	imine formation with methylamine	5.4	11.2
CN(C)CC(=O)C=[N+]=[N-] + hydrogen cyanide (C#N) ⇌ CN(C)CC(O)(C#N)C=[N+]=[N-]	addition of hydrogen cyanide to the carbonyl group	0.4	47.3